Bonds broken and formed (computed, gas phase, 298.15 K, bond dissociation enthalpies in kJ/mol, ±2 kJ/mol):

CN(C)CCN=[N+]=[N-] + hydrogen sulfide (S) → CN(C)CS + methyl azide (CN=[N+]=[N-])
Broken: C-C in CN(C)CCN=[N+]=[N-] 308, S-H in hydrogen sulfide (S) 380
Formed: C-S in CN(C)CS 287, C-H in methyl azide (CN=[N+]=[N-]) 384
ΔH = 688 - 671 = 17 kJ/mol

COc1ccc(CCN=[N+]=[N-])cc1 + hydrogen bromide (Br) → COc1ccc(CBr)cc1 + methyl azide (CN=[N+]=[N-])
Broken: C-C in COc1ccc(CCN=[N+]=[N-])cc1 293, Br-H in hydrogen bromide (Br) 365
Formed: C-Br in COc1ccc(CBr)cc1 245, C-H in methyl azide (CN=[N+]=[N-]) 384
ΔH = 658 - 629 = 29 kJ/mol

Cc1ccc(C(C)N=[N+]=[N-])cc1 + chlorine (ClCl) → chloromethane (CCl) + CC(N=[N+]=[N-])c1ccc(Cl)cc1
Broken: C-C in Cc1ccc(C(C)N=[N+]=[N-])cc1 433, Cl-Cl in chlorine (ClCl) 242
Formed: C-Cl in chloromethane (CCl) 350, C-Cl in CC(N=[N+]=[N-])c1ccc(Cl)cc1 406
ΔH = 675 - 756 = -81 kJ/mol

N#CCCCN=[N+]=[N-] + hydrogen peroxide (OO) → N#CCC(O)CN=[N+]=[N-] + water (O)
Broken: C-H in N#CCCCN=[N+]=[N-] 427, O-O in hydrogen peroxide (OO) 210
Formed: C-O in N#CCC(O)CN=[N+]=[N-] 411, H-O in water (O) 496
ΔH = 637 - 907 = -270 kJ/mol

[N-]=[N+]=NCCB(O)O + hydrogen peroxide (OO) → [N-]=[N+]=NC(O)CB(O)O + water (O)
Broken: C-H in [N-]=[N+]=NCCB(O)O 375, O-O in hydrogen peroxide (OO) 210
Formed: C-O in [N-]=[N+]=NC(O)CB(O)O 381, H-O in water (O) 496
ΔH = 585 - 877 = -292 kJ/mol

[N-]=[N+]=NCCC(F)F + water (O) → [N-]=[N+]=NCC(O)C(F)F + hydrogen ([H][H])
Broken: C-H in [N-]=[N+]=NCCC(F)F 431, O-H in water (O) 496
Formed: C-O in [N-]=[N+]=NCC(O)C(F)F 411, H-H in hydrogen ([H][H]) 435
ΔH = 927 - 846 = 81 kJ/mol

[N-]=[N+]=NCCC1CC1 + chlorine (ClCl) → chlorocyclopropane (ClC1CC1) + [N-]=[N+]=NCCCl
Broken: C-C in [N-]=[N+]=NCCC1CC1 418, Cl-Cl in chlorine (ClCl) 242
Formed: C-Cl in chlorocyclopropane (ClC1CC1) 384, C-Cl in [N-]=[N+]=NCCCl 355
ΔH = 660 - 739 = -79 kJ/mol

[N-]=[N+]=NCCCCO + chloromethane (CCl) → CCN=[N+]=[N-] + OCCCCl
Broken: C-C in [N-]=[N+]=NCCCCO 344, C-Cl in chloromethane (CCl) 350
Formed: C-C in CCN=[N+]=[N-] 343, C-Cl in OCCCCl 359
ΔH = 694 - 702 = -8 kJ/mol